Relaxed molecules, calculated positions (Å). Atoms in the order of the SMILES, hydrogens last

## COC(=O)CC(=O)SCCC#N

Positions:
C1 -3.894 0.472 -1.396
O2 -2.732 -0.248 -1.832
C3 -1.653 -0.071 -1.063
O4 -1.623 0.629 -0.085
C5 -0.488 -0.880 -1.590
C6 0.765 -0.522 -0.828
O7 1.455 0.424 -1.110
S8 1.099 -1.602 0.533
C9 2.486 -0.708 1.252
C10 2.015 0.542 1.995
C11 3.147 1.232 2.614
N12 4.062 1.746 3.097
H13 -4.663 0.249 -2.127
H14 -3.684 1.538 -1.368
H15 -4.192 0.137 -0.407
H16 -0.732 -1.938 -1.496
H17 -0.340 -0.650 -2.643
H18 2.978 -1.403 1.928
H19 3.171 -0.445 0.451
H20 1.522 1.222 1.302
H21 1.298 0.276 2.771

Bonds of each atom but hydrogen, with their lengths:
C1: O2 1.435, H13 1.084, H14 1.087, H15 1.086
O2: C1 1.435, C3 1.337
C3: O2 1.337, O4 1.203, C5 1.513
O4: C3 1.203
C5: C3 1.513, C6 1.510, H16 1.090, H17 1.088
C6: C5 1.510, O7 1.204, S8 1.769
O7: C6 1.204
S8: C6 1.769, C9 1.800
C9: S8 1.800, C10 1.529, H18 1.087, H19 1.086
C10: C9 1.529, C11 1.463, H20 1.089, H21 1.090
C11: C10 1.463, N12 1.155
N12: C11 1.155

## CC(=O)C/C=N/CB(O)O

Positions:
C1 -2.234 -0.864 0.850
C2 -1.824 -1.372 -0.507
O3 -1.757 -2.552 -0.762
C4 -1.537 -0.326 -1.567
C5 -0.184 0.302 -1.391
N6 0.630 -0.103 -0.510
C7 1.920 0.569 -0.404
B8 2.228 0.886 1.114
O9 3.227 1.752 1.427
O10 1.515 0.278 2.100
H11 -3.271 -0.529 0.795
H12 -1.627 -0.010 1.146
H13 -2.159 -1.662 1.582
H14 -1.586 -0.801 -2.548
H15 -2.296 0.460 -1.538
H16 0.069 1.120 -2.074
H17 1.992 1.456 -1.043
H18 2.688 -0.133 -0.747
H19 3.344 1.836 2.376
H20 0.863 -0.311 1.703

Bonds of each atom but hydrogen, with their lengths:
C1: C2 1.506, H11 1.091, H12 1.089, H13 1.085
C2: C1 1.506, O3 1.209, C4 1.517
O3: C2 1.209
C4: C2 1.517, C5 1.502, H14 1.091, H15 1.093
C5: C4 1.502, N6 1.266, H16 1.095
N6: C5 1.266, C7 1.458
C7: N6 1.458, B8 1.581, H17 1.096, H18 1.096
B8: C7 1.581, O9 1.359, O10 1.360
O9: B8 1.359, H19 0.960
O10: B8 1.360, H20 0.964

## CN(CCl)C(=O)CN

Positions:
C1 -1.425 0.295 -1.666
N2 -0.807 0.078 -0.366
C3 -1.358 -0.940 0.439
Cl4 -0.902 -2.616 -0.116
C5 0.490 0.517 -0.188
O6 1.039 1.213 -1.017
C7 1.192 0.126 1.112
N8 2.537 0.642 1.230
H9 -2.505 0.341 -1.539
H10 -1.178 -0.513 -2.356
H11 -1.059 1.230 -2.072
H12 -1.025 -0.875 1.466
H13 -2.441 -0.914 0.390
H14 1.216 -0.962 1.190
H15 0.595 0.489 1.952
H16 2.526 1.637 1.048
H17 3.109 0.249 0.494

Bonds of each atom but hydrogen, with their lengths:
C1: N2 1.456, H9 1.088, H10 1.091, H11 1.083
N2: C1 1.456, C3 1.410, C5 1.381
C3: N2 1.410, Cl4 1.823, H12 1.082, H13 1.084
Cl4: C3 1.823
C5: N2 1.381, O6 1.214, C7 1.528
O6: C5 1.214
C7: C5 1.528, N8 1.445, H14 1.091, H15 1.093
N8: C7 1.445, H16 1.012, H17 1.012